Electron affinities of radicals, computed (isolated molecules, 298.15 K, ±0.5 kcal/mol)

radical: anion, electron affinity (kcal/mol)
[CH2]C(=O)c1cc2ccc(CC)cc2o1: [CH2-]C(=O)c1cc2ccc(CC)cc2o1, 51.7
[O]CCCC=Cc1ccccc1: [O-]CCCC=Cc1ccccc1, 47.2
[C]#CN1CCC(S(C)(=O)=O)C1: [C-]#CN1CCC(S(C)(=O)=O)C1, 57.0
C#CN1CC[C](S(C)(=O)=O)C1: C#CN1CC[C-](S(C)(=O)=O)C1, 51.0
[NH]C(C(=O)NCCc1ccccc1)C(F)(F)F: [NH-]C(C(=O)NCCc1ccccc1)C(F)(F)F, 51.7
N[C](C(=O)NCCc1ccccc1)C(F)(F)F: N[C-](C(=O)NCCc1ccccc1)C(F)(F)F, 41.1
NC(C(=O)[N]CCc1ccccc1)C(F)(F)F: NC(C(=O)[N-]CCc1ccccc1)C(F)(F)F, 78.0
[O]C(=O)COc1ccccc1: O=C([O-])COc1ccccc1, 89.0
O=C(O)[CH]Oc1ccccc1: O=C(O)[CH-]Oc1ccccc1, 42.2
[C]#CCC(F)(F)F: [C-]#CCC(F)(F)F, 76.7